## Bond dissociation enthalpy by substituent, calculated (gas phase, 298.15 K, machine-learned potential, ±0.02 eV)

substituent,molecule,product,bond dissociation enthalpy (eV)
methylthio,CSc1cccc2cc(C#N)[nH]c12,CSc1cccc2c1[N]C(C#N)=C2 + [H],3.972
tert-butyl,CC(C)(C)c1cccc2cc(C#N)[nH]c12,CC(C)(C)c1cccc2c1[N]C(C#N)=C2 + [H],3.980
vinyl,C=Cc1cccc2cc(C#N)[nH]c12,C=Cc1cccc2c1[N]C(C#N)=C2 + [H],4.001
phenyl,N#Cc1cc2cccc(-c3ccccc3)c2[nH]1,N#CC1=Cc2cccc(-c3ccccc3)c2[N]1 + [H],4.074
benzyl,N#Cc1cc2cccc(Cc3ccccc3)c2[nH]1,N#CC1=Cc2cccc(Cc3ccccc3)c2[N]1 + [H],4.078

substituent,molecule,product,bond dissociation enthalpy (eV)
cyclopropyl,C=CCOC(=O)CC1CC1,C=C[CH]OC(=O)CC1CC1 + [H],3.605
aminomethyl,C=CCOC(=O)CCN,C=C[CH]OC(=O)CCN + [H],3.608
fluoromethyl,C=CCOC(=O)CCF,C=C[CH]OC(=O)CCF + [H],3.624
acetoxy,C=CCOC(=O)COC(C)=O,C=C[CH]OC(=O)COC(C)=O + [H],3.636
hydroperoxy,C=CCOC(=O)COO,C=C[CH]OC(=O)COO + [H],3.639

substituent,molecule,product,bond dissociation enthalpy (eV)
cyclopropyl,CN(C)c1ncc(C2CC2)cn1,CN(C)c1n[c]c(C2CC2)cn1 + [H],4.527
tert-butyl,CN(C)c1ncc(C(C)(C)C)cn1,CN(C)c1n[c]c(C(C)(C)C)cn1 + [H],4.531
fluoro,CN(C)c1ncc(F)cn1,CN(C)c1n[c]c(F)cn1 + [H],4.618
chloro,CN(C)c1ncc(Cl)cn1,CN(C)c1n[c]c(Cl)cn1 + [H],4.633
acetamido,CC(=O)Nc1cnc(N(C)C)nc1,CC(=O)Nc1[c]nc(N(C)C)nc1 + [H],4.634